# Enthalpies of homolysis (computed, isolated molecules, 298.15 K, machine-learned potential, ±2 kJ/mol)

## COc1cccc(OCC(F)(F)F)c1

bond: radicals formed; enthalpy of homolysis (kJ/mol)
- C-F: COc1cccc(OC[C](F)F)c1 + [F]; 532
- C-H: COc1[c]ccc(OCC(F)(F)F)c1 + [H]; 476
- C-H: COc1cc[c]c(OCC(F)(F)F)c1 + [H]; 476
- C-H: COc1[c]c(OCC(F)(F)F)ccc1 + [H]; 475
- C-H: COc1c[c]cc(OCC(F)(F)F)c1 + [H]; 472
- C-O: C[O] + FC(F)(F)COc1c[c]ccc1; 428
- C-O: COc1c[c]ccc1 + [O]CC(F)(F)F; 427
- C-H: [CH2]Oc1cccc(OCC(F)(F)F)c1 + [H]; 410
- C-H: COc1cccc(O[CH]C(F)(F)F)c1 + [H]; 407
- C-C: [CH2]Oc1cccc(OC)c1 + F[C](F)F; 398
- C-O: [CH3] + [O]c1cccc(OCC(F)(F)F)c1; 271
- C-O: COc1cccc([O])c1 + [CH2]C(F)(F)F; 270

## CSc1cc2cccc(C(=O)O)c2[nH]1

- C-H: CSc1[c]c2cccc(C(=O)O)c2[nH]1 + [H]; 503
- C-H: CSc1cc2cc[c]c(C(=O)O)c2[nH]1 + [H]; 478
- C-H: CSc1cc2c[c]cc(C(=O)O)c2[nH]1 + [H]; 474
- C-H: CSc1cc2[c]ccc(C(=O)O)c2[nH]1 + [H]; 473
- C-C: CSc1cc2ccc[c]c2[nH]1 + O=[C]O; 470
- O-H: CSc1cc2cccc(C([O])=O)c2[nH]1 + [H]; 466
- C-O: CSc1cc2cccc([C]=O)c2[nH]1 + [OH]; 461
- N-H: CSC1=Cc2cccc(C(=O)O)c2[N]1 + [H]; 412
- C-H: [CH2]Sc1cc2cccc(C(=O)O)c2[nH]1 + [H]; 398
- C-S: C[S] + O=C(O)c1cccc2c[c][nH]c12; 390
- C-S: [CH3] + O=C(O)c1cccc2cc([S])[nH]c12; 252